## Isomers of C13H17N, computed (gas phase, 298.15 K, machine-learned potential, ±1 kJ/mol)

isomer	relative enthalpy (kJ/mol)
CC/C=C(/c1ccc(N)cc1)C1CC1	0.8
CC/C=C(\c1ccc(N)cc1)C1CC1	0.0